Computed vibrations (gas phase, harmonic)

C=C[C@@H](OC/C=C\C(C)(C)C)[C@H]1CO1, C12H20O2

Frequencies (harmonic, cm-1): 15, 19, 53, 78, 91, 118, 130, 170, 201, 216, 231, 253, 274, 296, 301, 334, 363, 375, 380, 393, 420, 502, 543, 595, 634, 684, 728, 759, 856, 868, 913, 949, 950, 952, 957, 962, 979, 992, 997, 1017, 1028, 1054, 1056, 1095, 1103, 1113, 1149, 1157, 1179, 1190, 1235, 1249, 1258, 1277, 1281, 1292, 1315, 1324, 1351, 1392, 1402, 1403, 1431, 1444, 1447, 1458, 1485, 1490, 1492, 1509, 1512, 1522, 1524, 1532, 1695, 1707, 2964, 2976, 3025, 3029, 3033, 3100, 3102, 3103, 3105, 3109, 3111, 3121, 3127, 3132, 3140, 3155, 3165, 3168, 3207, 3257
Zero-point energy: 782.5 kJ/mol
Entropy at 298.15 K (vibrations below 60 cm^-1 counted as 60): 533.1 J/(mol K)
Rotational constants (GHz): 1.158, 0.334, 0.283

C=C[C@@H](OC/C=C/C(C)(C)C)[S@](C)=O, C11H20O2S

Frequencies (harmonic, cm-1): 13, 26, 40, 65, 97, 116, 127, 180, 188, 198, 219, 235, 250, 283, 295, 302, 314, 334, 339, 347, 351, 406, 441, 482, 497, 542, 584, 626, 691, 773, 790, 842, 925, 935, 948, 956, 957, 958, 962, 972, 988, 1012, 1019, 1032, 1044, 1052, 1069, 1097, 1128, 1169, 1230, 1235, 1245, 1289, 1314, 1318, 1324, 1329, 1351, 1380, 1397, 1401, 1407, 1428, 1446, 1456, 1465, 1486, 1491, 1494, 1510, 1510, 1516, 1526, 1687, 1715, 3013, 3024, 3026, 3031, 3052, 3069, 3102, 3104, 3105, 3108, 3109, 3110, 3112, 3126, 3157, 3160, 3166, 3167, 3170, 3257
Zero-point energy: 767.6 kJ/mol
Entropy at 298.15 K (vibrations below 60 cm^-1 counted as 60): 554.4 J/(mol K)
Rotational constants (GHz): 1.000, 0.296, 0.270

C=C[C@@H](OC/C=C\C(C)(C)C)[S@@](C)=O, C11H20O2S

Frequencies (harmonic, cm-1): 21, 28, 42, 65, 84, 115, 145, 158, 195, 224, 239, 248, 259, 273, 283, 291, 333, 354, 362, 371, 388, 398, 426, 454, 539, 589, 629, 659, 690, 744, 784, 797, 894, 924, 946, 949, 952, 958, 963, 970, 996, 1019, 1024, 1034, 1045, 1052, 1078, 1102, 1103, 1169, 1238, 1240, 1242, 1267, 1304, 1313, 1327, 1350, 1370, 1387, 1400, 1405, 1427, 1448, 1454, 1456, 1467, 1487, 1490, 1494, 1509, 1512, 1521, 1531, 1688, 1708, 3017, 3025, 3027, 3032, 3048, 3085, 3102, 3104, 3106, 3107, 3110, 3111, 3118, 3141, 3156, 3158, 3160, 3163, 3181, 3255
Zero-point energy: 769.2 kJ/mol
Entropy at 298.15 K (vibrations below 60 cm^-1 counted as 60): 550.0 J/(mol K)
Rotational constants (GHz): 0.939, 0.358, 0.316

C=C[C@@H](OC/C=C/C(C)(C)C)c1ccc(Cl)cc1, C16H21ClO

Frequencies (harmonic, cm-1): 15, 26, 40, 47, 61, 84, 119, 136, 160, 190, 204, 212, 238, 273, 287, 302, 313, 334, 338, 343, 347, 393, 416, 420, 445, 472, 506, 542, 567, 596, 629, 640, 732, 740, 773, 838, 842, 845, 862, 932, 946, 947, 950, 958, 962, 962, 986, 993, 1009, 1017, 1032, 1037, 1045, 1051, 1093, 1116, 1118, 1123, 1159, 1192, 1225, 1230, 1245, 1280, 1289, 1313, 1315, 1320, 1324, 1347, 1355, 1375, 1396, 1399, 1405, 1428, 1440, 1447, 1486, 1491, 1494, 1502, 1509, 1510, 1526, 1527, 1624, 1644, 1693, 1716, 2993, 3021, 3021, 3026, 3031, 3096, 3099, 3101, 3102, 3105, 3108, 3109, 3112, 3155, 3164, 3168, 3174, 3188, 3210, 3211, 3256
Zero-point energy: 868.8 kJ/mol
Entropy at 298.15 K (vibrations below 60 cm^-1 counted as 60): 591.7 J/(mol K)
Rotational constants (GHz): 0.433, 0.223, 0.165

C=C[C@@H](OC/C=C\C(C)(C)C)c1ccc(Cl)cc1, C16H21ClO

Frequencies (harmonic, cm-1): 9, 14, 37, 42, 70, 75, 117, 131, 180, 189, 197, 209, 235, 247, 273, 274, 297, 319, 339, 350, 382, 386, 403, 414, 436, 477, 521, 547, 593, 613, 640, 669, 729, 740, 750, 758, 841, 845, 862, 913, 949, 950, 951, 961, 962, 979, 986, 993, 997, 1015, 1024, 1036, 1054, 1056, 1106, 1111, 1118, 1119, 1165, 1192, 1224, 1235, 1248, 1258, 1279, 1283, 1315, 1317, 1321, 1345, 1360, 1394, 1401, 1404, 1430, 1439, 1446, 1456, 1484, 1490, 1491, 1507, 1511, 1523, 1527, 1528, 1624, 1644, 1692, 1706, 2962, 2973, 3026, 3030, 3033, 3092, 3101, 3103, 3105, 3109, 3122, 3127, 3130, 3156, 3163, 3169, 3174, 3190, 3211, 3212, 3256
Zero-point energy: 868.3 kJ/mol
Entropy at 298.15 K (vibrations below 60 cm^-1 counted as 60): 592.7 J/(mol K)
Rotational constants (GHz): 0.386, 0.264, 0.177

C=C[C@@H](OC/C=C/C(C)(C)C)c1cccs1, C14H20OS

Frequencies (harmonic, cm-1): 19, 28, 41, 45, 67, 98, 114, 136, 176, 193, 231, 237, 282, 293, 302, 316, 337, 345, 372, 388, 430, 434, 448, 511, 536, 580, 600, 656, 657, 712, 734, 773, 777, 838, 844, 873, 914, 928, 942, 945, 946, 957, 961, 987, 1008, 1009, 1026, 1046, 1051, 1059, 1094, 1098, 1136, 1178, 1205, 1231, 1244, 1245, 1285, 1309, 1313, 1320, 1326, 1339, 1351, 1394, 1396, 1401, 1406, 1427, 1464, 1479, 1486, 1490, 1494, 1499, 1509, 1510, 1525, 1576, 1697, 1716, 3014, 3021, 3023, 3025, 3031, 3098, 3098, 3101, 3102, 3106, 3108, 3109, 3112, 3143, 3162, 3164, 3201, 3222, 3238, 3253
Zero-point energy: 805.5 kJ/mol
Entropy at 298.15 K (vibrations below 60 cm^-1 counted as 60): 563.6 J/(mol K)
Rotational constants (GHz): 0.669, 0.279, 0.242